Conformers (calculated, isolated molecules, atoms numbered as in the SMILES, hydrogens last, from a machine-learned potential, ±0.4 kJ/mol)

CC#CC[SiH2]P(C)C:

| conformer | shape | energy above the lowest (kJ/mol) |
| --- | --- | --- |
| 1 | C3-C4-Si5-P6 -63°; C4-Si5-P6-C7 -180° | 0.00 |
| 2 | C3-C4-Si5-P6 60°; C4-Si5-P6-C7 30° | 0.96 |
| 3 | C3-C4-Si5-P6 59°; C4-Si5-P6-C7 167° | 3.05 |
| 4 | C3-C4-Si5-P6 -180°; C4-Si5-P6-C7 174° | 3.15 |
| 5 | C3-C4-Si5-P6 180°; C4-Si5-P6-C7 50° | 3.91 |

O=C(O[C@@]12CC[C@@H]1OC[C@@H]2OC(F)(F)F)c1cc[nH]n1:

| conformer | shape | energy above the lowest (kJ/mol) |
| --- | --- | --- |
| 1 | O1-C2-O3-C4 -1°; C2-O3-C4-C5 -58°; C9-C10-O11-C12 89°; C10-O11-C12-F13 63°; O1-C2-C16-C17 2° | 0.00 |
| 2 | O1-C2-O3-C4 -4°; C2-O3-C4-C5 -57°; C9-C10-O11-C12 136°; C10-O11-C12-F13 -61°; O1-C2-C16-C17 175° | 2.11 |
| 3 | O1-C2-O3-C4 2°; C2-O3-C4-C5 64°; C9-C10-O11-C12 100°; C10-O11-C12-F13 -176°; O1-C2-C16-C17 0° | 5.47 |
| 4 | O1-C2-O3-C4 -2°; C2-O3-C4-C5 -160°; C9-C10-O11-C12 90°; C10-O11-C12-F13 63°; O1-C2-C16-C17 -3° | 5.50 |